Binding of pairs of molecules (computed, isolated molecules, best geometry found, against the relaxed molecules far apart, machine-learned potential, ±0.1 kcal/mol)

pair	binding energy (kcal/mol)
OCC1CC1 with chloroform (ClC(Cl)Cl)	5.7